## Bond dissociation enthalpy by substituent (calculated, isolated molecules, 298.15 K, ±0.5 kcal/mol)

| substituent | molecule | product | bond dissociation enthalpy (kcal/mol) |
| --- | --- | --- | --- |
| 4-methylphenyl | Cc1ccc(CO[SiH2]c2ccc(C#N)cc2)cc1 | Cc1ccc([CH]O[SiH2]c2ccc(C#N)cc2)cc1 + [H] | 86.4 |
| oxiranyl | N#Cc1ccc([SiH2]OCC2CO2)cc1 | N#Cc1ccc([SiH2]O[CH]C2CO2)cc1 + [H] | 93.6 |
| aminomethyl | N#Cc1ccc([SiH2]OCCN)cc1 | N#Cc1ccc([SiH2]O[CH]CN)cc1 + [H] | 95.4 |
| chloro | N#Cc1ccc([SiH2]OCCl)cc1 | N#Cc1ccc([SiH2]O[CH]Cl)cc1 + [H] | 95.8 |
| difluoromethyl | N#Cc1ccc([SiH2]OCC(F)F)cc1 | N#Cc1ccc([SiH2]O[CH]C(F)F)cc1 + [H] | 97.1 |
| H | CO[SiH2]c1ccc(C#N)cc1 | [CH2]O[SiH2]c1ccc(C#N)cc1 + [H] | 97.1 |

| substituent | molecule | product | bond dissociation enthalpy (kcal/mol) |
| --- | --- | --- | --- |
| H | CN(C)C(=O)CP(C)C | C[N]C + CP(C)C[C]=O | 90.1 |
| trifluoromethyl | CN(CC(F)(F)F)C(=O)CP(C)C | C[N]CC(F)(F)F + CP(C)C[C]=O | 90.6 |
| allyl | C=CCCN(C)C(=O)CP(C)C | C=CCC[N]C + CP(C)C[C]=O | 91.0 |
| ethynyl | C#CCN(C)C(=O)CP(C)C | C#CC[N]C + CP(C)C[C]=O | 91.5 |
| acetyl | CC(=O)CN(C)C(=O)CP(C)C | C[N]CC(C)=O + CP(C)C[C]=O | 91.8 |
| nitro | CN(C[N+](=O)[O-])C(=O)CP(C)C | C[N]C[N+](=O)[O-] + CP(C)C[C]=O | 94.5 |